Computed vibrations (isolated molecules, harmonic)

CN(/C=C/OC(F)(F)F)CC=O, C6H8F3NO2

Harmonic vibrations (cm^-1): 19, 46, 61, 79, 126, 159, 196, 234, 254, 295, 305, 396, 427, 455, 480, 526, 626, 650, 681, 723, 772, 774, 847, 896, 935, 948, 1070, 1123, 1148, 1152, 1204, 1235, 1256, 1261, 1303, 1343, 1364, 1386, 1406, 1411, 1446, 1467, 1495, 1527, 1726, 1792, 2910, 3016, 3023, 3068, 3091, 3130, 3187, 3241
Zero-point energy: 91.1 kcal/mol
Entropy at 298.15 K (vibrations below 60 cm^-1 counted as 60): 465.0 J/(mol K)
Rotational constants (GHz): 2.194, 0.377, 0.367

CN(/C=C\OC(F)(F)F)CC=O, C6H8F3NO2

Harmonic vibrations (cm^-1): 34, 40, 57, 89, 139, 149, 170, 206, 225, 304, 330, 426, 446, 451, 523, 594, 627, 669, 705, 716, 736, 785, 843, 888, 927, 965, 1053, 1081, 1118, 1153, 1197, 1207, 1260, 1268, 1298, 1343, 1367, 1398, 1411, 1443, 1457, 1481, 1493, 1533, 1736, 1791, 2926, 3024, 3038, 3099, 3110, 3132, 3192, 3247
Zero-point energy: 91.3 kcal/mol
Entropy at 298.15 K (vibrations below 60 cm^-1 counted as 60): 462.4 J/(mol K)
Rotational constants (GHz): 1.688, 0.578, 0.522